Distorted molecules, computed positions (Å), displacements from the relaxed shape (Å), forces (eV/Å, ±0.009) and work on the way back, half of force times distance (eV). Atoms in the order of the SMILES, hydrogens last

# C/C=C\CP(C)(C)=O

Positions:
C1 -1.875 -0.791 1.736
C2 -1.424 -1.519 0.454
C3 -0.991 -0.937 -0.701
C4 -0.803 0.530 -0.914
P5 0.900 1.176 -0.661
C6 1.290 0.857 1.057
C7 1.976 0.054 -1.589
O8 1.034 2.572 -1.073
H9 -1.221 -1.029 2.543
H10 -2.889 -1.082 1.930
H11 -1.888 0.295 1.608
H12 -1.472 -2.582 0.519
H13 -0.677 -1.583 -1.441
H14 -1.019 0.788 -1.932
H15 -1.470 1.182 -0.308
H16 0.616 1.465 1.631
H17 2.313 1.111 1.254
H18 1.096 -0.167 1.321
H19 1.848 -0.974 -1.294
H20 2.984 0.382 -1.464
H21 1.704 0.162 -2.682

Displacements:
C1 0.006 -0.008 0.043
C2 0.001 -0.032 -0.001
C3 -0.026 -0.016 -0.036
C4 -0.005 -0.014 0.006
P5 0.014 -0.008 0.012
C6 0.027 0.002 -0.001
C7 0.019 -0.014 0.007
O8 0.011 -0.030 -0.015
H9 0.018 0.010 0.005
H10 0.003 0.009 -0.029
H11 -0.015 -0.004 0.021
H12 0.007 -0.012 0.040
H13 -0.010 -0.003 0.033
H14 0.028 -0.003 0.022
H15 -0.028 0.027 -0.021
H16 -0.016 -0.022 -0.049
H17 0.009 -0.003 0.011
H18 0.001 0.024 0.010
H19 0.004 -0.011 -0.028
H20 -0.005 -0.003 -0.009
H21 -0.011 0.021 -0.026

Forces:
C1 0.207 0.237 -2.087
C2 0.165 1.846 -0.093
C3 -0.828 0.552 3.163
C4 -0.029 0.427 0.606
P5 -0.154 -1.166 -0.198
C6 -0.463 -0.037 -0.327
C7 -1.245 0.472 -1.408
O8 0.051 0.868 -0.148
H9 0.272 -0.274 0.694
H10 -0.452 -0.292 0.486
H11 0.142 -0.166 -0.016
H12 0.015 -0.639 -0.148
H13 0.544 -1.140 -1.691
H14 -0.096 0.164 -0.680
H15 0.422 -0.558 -0.201
H16 -0.128 0.452 0.449
H17 0.444 0.198 0.150
H18 0.025 -0.542 0.027
H19 0.048 -0.374 0.150
H20 0.724 0.122 0.111
H21 0.333 -0.147 1.164

Work:
C1 0.045
C2 0.029
C3 0.051
C4 0.001
P5 -0.002
C6 0.006
C7 0.020
O8 0.012
H9 -0.003
H10 0.009
H11 0.001
H12 -0.001
H13 0.029
H14 0.009
H15 0.011
H16 0.015
H17 -0.003
H18 0.006
H19 0.000
H20 0.002
H21 0.019

Sum of the work: 0.257 eV. Energy above the relaxed shape: 0.258 eV

# C=C[C@@H]1C(=O)N[C@H]1COC

Positions:
C1 2.599 2.610 -0.402
C2 1.543 1.962 0.210
C3 0.355 1.261 -0.245
C4 -0.976 1.872 0.342
O5 -1.485 2.805 0.276
N6 -1.334 0.593 1.029
C7 -0.106 0.017 0.383
C8 -0.263 -1.398 -0.384
O9 -0.998 -2.185 0.478
C10 -1.201 -3.258 -0.146
H11 3.379 3.012 -0.026
H12 2.384 2.254 -1.559
H13 1.604 2.114 1.451
H14 0.437 1.207 -1.281
H15 -2.176 0.423 1.515
H16 0.483 -0.190 1.319
H17 0.723 -1.556 -0.569
H18 -0.975 -0.864 -1.084
H19 -0.349 -3.740 -0.649
H20 -1.894 -3.138 -1.042
H21 -1.691 -3.999 0.509

Displacements:
C1 0.042 0.184 0.051
C2 -0.021 -0.031 -0.112
C3 0.007 -0.047 -0.057
C4 0.034 -0.030 0.069
O5 0.088 -0.148 0.141
N6 -0.001 -0.150 0.109
C7 0.002 -0.012 -0.185
C8 0.056 -0.205 -0.102
O9 -0.023 -0.028 -0.028
C10 0.035 0.079 0.076
H11 -0.036 0.081 0.007
H12 -0.147 -0.039 -0.033
H13 -0.008 -0.035 0.056
H14 0.052 0.028 -0.011
H15 -0.020 -0.033 0.093
H16 -0.024 0.025 -0.116
H17 0.075 0.017 0.065
H18 -0.046 0.071 0.073
H19 -0.042 0.047 -0.063
H20 -0.006 -0.003 0.035
H21 0.040 0.032 0.058

Forces:
C1 -9.249 -6.575 -5.896
C2 3.361 2.523 5.620
C3 -0.716 0.888 0.232
C4 5.855 -15.142 1.688
O5 -7.513 14.631 -0.967
N6 2.475 3.812 -3.746
C7 0.824 -4.415 5.041
C8 -3.994 7.677 1.847
O9 2.546 5.150 2.784
C10 -3.309 -7.586 -4.108
H11 4.959 2.759 2.422
H12 1.723 1.802 2.292
H13 -0.464 -0.628 -3.058
H14 -0.585 -0.023 -2.156
H15 -0.590 -1.000 0.335
H16 0.379 -0.262 -1.116
H17 2.449 -1.792 -1.292
H18 0.925 -1.989 -0.940
H19 0.425 0.015 0.557
H20 0.220 0.032 0.741
H21 0.280 0.123 -0.276

Work:
C1 0.949
C2 0.389
C3 0.030
C4 -0.385
O5 1.481
N6 0.491
C7 0.439
C8 0.993
O9 0.140
C10 0.514
H11 -0.031
H12 0.200
H13 0.073
H14 0.004
H15 -0.038
H16 -0.057
H17 -0.035
H18 0.126
H19 0.026
H20 -0.012
H21 0.000

Sum of the work: 5.298 eV. Energy above the relaxed shape: 5.220 eV

# C=C(/C=C/Br)c1ccc(N)cc1

Positions:
C1 -1.719 1.633 -1.863
C2 -1.439 0.942 -0.977
C3 -2.658 1.019 0.243
C4 -2.403 0.502 1.463
Br5 -3.847 0.344 2.655
C6 -0.241 0.239 -0.389
C7 0.768 0.956 0.132
C8 1.910 0.341 0.640
C9 2.072 -0.904 0.433
N10 3.315 -1.817 0.880
C11 0.978 -1.665 -0.295
C12 0.026 -0.911 -0.822
H13 -2.458 1.971 -2.266
H14 -0.725 1.587 -2.704
H15 -3.486 1.598 -0.142
H16 -1.496 -0.278 1.690
H17 0.730 1.954 0.471
H18 2.678 0.731 1.271
H19 4.051 -1.137 0.831
H20 3.729 -2.745 0.124
H21 1.133 -2.929 -0.613
H22 -0.739 -1.708 -1.245

Displacements:
C1 -0.176 0.007 0.098
C2 0.009 -0.058 -0.199
C3 -0.085 0.003 0.087
C4 0.134 0.090 0.117
Br5 0.149 -0.100 0.125
C6 -0.033 -0.040 -0.005
C7 -0.044 0.024 -0.174
C8 -0.057 0.080 -0.042
C9 -0.058 0.188 0.053
N10 0.052 -0.031 0.073
C11 -0.128 0.089 0.007
C12 0.071 0.164 -0.148
H13 -0.011 -0.179 -0.022
H14 -0.005 -0.034 -0.044
H15 -0.020 0.052 0.010
H16 0.189 -0.143 -0.028
H17 0.028 -0.027 -0.078
H18 -0.070 -0.055 0.054
H19 -0.025 0.071 -0.113
H20 0.246 -0.145 -0.133
H21 -0.080 -0.124 -0.076
H22 0.090 -0.106 -0.044

Forces:
C1 9.556 3.499 -11.653
C2 0.075 -7.817 16.991
C3 3.332 -0.925 -1.467
C4 0.934 -2.141 -1.073
Br5 -0.059 0.158 0.593
C6 -2.775 8.868 -1.903
C7 1.276 1.403 2.791
C8 0.521 3.376 1.022
C9 0.585 -11.700 -2.806
N10 -1.130 -0.801 -2.504
C11 6.290 -3.153 0.873
C12 -2.984 -11.370 -2.708
H13 -8.535 4.155 -3.609
H14 -2.705 0.618 1.776
H15 -0.363 -0.151 0.668
H16 -2.264 2.429 -0.566
H17 -0.848 1.246 -0.259
H18 0.145 1.437 0.034
H19 0.853 0.074 0.108
H20 -2.304 4.048 2.462
H21 -0.423 4.210 1.173
H22 0.825 2.541 0.055

Work:
C1 1.400
C2 1.464
C3 0.207
C4 0.097
Br5 -0.025
C6 0.127
C7 0.254
C8 -0.099
C9 1.191
N10 0.108
C11 0.540
C12 0.838
H13 0.285
H14 0.043
H15 -0.003
H16 0.380
H17 0.019
H18 0.044
H19 0.014
H20 0.741
H21 0.289
H22 0.099

Sum of the work: 8.010 eV. Energy above the relaxed shape: 8.767 eV

# CN(C[Si](C)(C)C)C(=O)CC#N

Positions:
C1 1.741 0.734 1.072
N2 0.666 1.252 0.251
C3 -0.720 0.979 0.723
Si4 -1.295 -0.822 0.362
C5 -0.615 -1.349 -1.280
C6 -3.170 -0.785 0.413
C7 -0.691 -1.961 1.724
C8 0.800 1.711 -1.009
O9 -0.157 2.074 -1.695
C10 2.185 1.844 -1.560
C11 2.862 0.585 -1.753
N12 3.375 -0.455 -1.788
H13 1.927 -0.300 0.902
H14 1.484 0.930 2.099
H15 2.713 1.252 0.833
H16 -0.746 1.207 1.817
H17 -1.366 1.626 0.257
H18 -0.947 -0.648 -2.052
H19 -1.041 -2.365 -1.565
H20 0.455 -1.383 -1.281
H21 -3.615 -0.114 -0.420
H22 -3.617 -1.727 0.184
H23 -3.530 -0.394 1.320
H24 0.398 -2.040 1.711
H25 -1.114 -2.981 1.535
H26 -1.037 -1.666 2.678
H27 2.091 2.346 -2.519
H28 2.828 2.499 -0.888

Displacements:
C1 -0.009 0.000 0.012
N2 0.010 0.021 0.002
C3 -0.020 0.026 -0.005
Si4 0.007 -0.007 -0.006
C5 0.030 -0.016 0.015
C6 -0.003 -0.014 0.031
C7 0.007 0.023 0.024
C8 0.010 -0.010 -0.007
O9 0.000 0.034 0.010
C10 -0.027 -0.036 -0.008
C11 -0.017 -0.005 -0.035
N12 0.000 -0.006 0.030
H13 0.023 0.038 -0.023
H14 -0.036 0.002 -0.007
H15 0.034 0.008 0.011
H16 -0.017 0.034 0.019
H17 0.002 -0.026 0.030
H18 0.012 -0.014 0.018
H19 -0.033 -0.037 -0.007
H20 0.009 -0.012 0.019
H21 -0.069 0.006 -0.013
H22 -0.036 0.041 -0.040
H23 0.020 0.009 -0.016
H24 0.008 0.022 0.000
H25 -0.018 0.005 0.001
H26 -0.015 -0.007 -0.011
H27 -0.017 -0.016 0.001
H28 0.006 -0.016 0.023

Forces:
C1 1.127 1.447 -0.719
N2 -0.792 -0.219 0.118
C3 1.935 -1.633 1.634
Si4 -0.192 0.356 0.468
C5 -1.481 -0.904 -0.488
C6 0.071 1.295 -2.826
C7 -0.067 -1.121 -1.505
C8 -1.153 0.336 0.044
O9 0.415 -0.305 0.247
C10 1.358 1.405 0.260
C11 0.367 -0.922 0.309
N12 -0.153 0.329 -0.136
H13 -0.032 -0.998 0.004
H14 0.050 -0.064 0.407
H15 -1.079 -0.394 0.371
H16 0.024 -0.228 -0.699
H17 -1.382 1.621 -1.208
H18 0.121 -0.035 0.050
H19 0.672 1.106 0.371
H20 0.688 -0.165 -0.078
H21 0.927 -0.752 1.242
H22 -0.217 -0.879 0.241
H23 -0.528 0.314 1.290
H24 -0.091 -0.050 0.155
H25 0.432 0.724 0.128
H26 -0.245 0.422 1.109
H27 -0.031 0.080 0.016
H28 -0.740 -0.768 -0.806

Work:
C1 0.009
N2 0.006
C3 0.045
Si4 0.003
C5 0.019
C6 0.053
C7 0.031
C8 0.008
O9 0.004
C10 0.045
C11 0.006
N12 0.003
H13 0.019
H14 0.002
H15 0.018
H16 0.011
H17 0.041
H18 -0.001
H19 0.033
H20 -0.003
H21 0.042
H22 0.019
H23 0.014
H24 0.001
H25 0.002
H26 0.006
H27 0.000
H28 0.005

Sum of the work: 0.441 eV. Energy above the relaxed shape: 0.445 eV